Calculated geometry and vibrations (gas phase, Å, at the energy minimum):

CC(C)(C)OC(=O)Cc1ocnc1CC(=O)c1cocn1, C14H16N2O5

37
C14H16N2O5
N -2.390 -1.584 -1.667
H 2.930 -1.063 1.668
H 0.857 -0.937 -2.088
O 1.119 0.356 0.098
C -0.636 1.801 2.034
H 0.058 2.637 0.224
H 2.977 0.385 -1.782
H 0.225 -1.921 -0.761
C 0.466 2.328 1.185
N -2.362 0.828 3.073
O -1.885 1.885 -0.786
O -2.422 -0.986 -3.812
H -1.332 -0.841 0.669
C -1.775 1.668 3.854
O 2.631 1.319 1.483
C -1.637 0.898 1.883
O -0.718 2.301 3.310
H -2.662 -2.971 -3.258
C 3.244 -0.263 -0.948
C -2.508 -1.974 -2.887
C 1.135 -1.559 -1.237
H -2.135 1.070 -3.608
C 2.292 -1.602 0.974
H 0.922 3.177 1.685
H 1.366 -1.878 1.478
C -2.013 0.691 -0.613
H 2.798 -2.518 0.668
C 1.548 1.293 0.958
H 3.797 -1.116 -1.342
H -2.992 -0.396 0.913
H 1.699 -2.417 -1.601
C -2.232 0.141 -3.080
C -1.998 0.021 0.739
C 1.987 -0.770 -0.260
H 3.882 0.283 -0.261
C -2.209 -0.205 -1.770
H -2.026 1.921 4.868

Harmonic vibrations (cm^-1): 19, 30, 35, 48, 70, 75, 104, 108, 122, 143, 190, 201, 213, 232, 243, 252, 287, 302, 312, 324, 344, 365, 399, 429, 454, 465, 497, 525, 591, 632, 651, 670, 680, 693, 729, 777, 820, 829, 837, 847, 865, 870, 926, 929, 939, 940, 948, 951, 957, 969, 977, 1057, 1062, 1066, 1092, 1097, 1148, 1152, 1164, 1207, 1229, 1241, 1245, 1271, 1287, 1299, 1308, 1309, 1336, 1348, 1380, 1404, 1407, 1421, 1429, 1443, 1471, 1476, 1493, 1498, 1502, 1512, 1531, 1556, 1558, 1612, 1673, 1754, 1793, 3040, 3044, 3048, 3055, 3086, 3092, 3115, 3117, 3124, 3130, 3156, 3157, 3162, 3284, 3287, 3309
Zero-point energy: 764.7 kJ/mol
Entropy at 298.15 K (vibrations below 60 cm^-1 counted as 60): 609.2 J/(mol K)
Rotational constants (GHz): 0.384, 0.266, 0.186

C[Si](C)(C)c1ccc[nH]1, C7H13NSi

22
C7H13NSi
H -1.750 -1.562 2.202
C 0.808 0.212 -0.309
H 3.474 0.466 -2.272
C -1.697 -1.243 -1.084
H -0.196 -2.201 1.657
C -1.879 1.279 0.653
H 0.999 -0.635 -2.318
C -0.760 -1.285 1.836
H -2.703 -1.547 -0.791
C 1.436 -0.070 -1.511
H -2.880 1.024 1.008
H 1.556 1.305 1.346
H 3.699 1.683 0.138
C 2.876 1.130 -0.278
H -0.257 -0.736 2.634
Si -0.887 -0.261 0.277
H -1.778 -0.655 -1.998
N 1.718 0.949 0.424
C 2.732 0.505 -1.493
H -1.983 1.902 -0.236
H -1.400 1.882 1.426
H -1.127 -2.144 -1.311

Harmonic vibrations (cm^-1): 16, 88, 109, 150, 166, 172, 191, 194, 202, 279, 304, 419, 501, 625, 641, 660, 675, 702, 705, 735, 772, 772, 819, 862, 863, 865, 884, 896, 948, 1052, 1109, 1136, 1212, 1262, 1288, 1289, 1295, 1419, 1440, 1457, 1459, 1460, 1468, 1469, 1474, 1478, 1578, 3025, 3025, 3031, 3103, 3105, 3113, 3115, 3116, 3118, 3239, 3253, 3271, 3678
Zero-point energy: 483.0 kJ/mol
Entropy at 298.15 K (vibrations below 60 cm^-1 counted as 60): 438.2 J/(mol K)
Rotational constants (GHz): 2.361, 0.906, 0.822

C=CN1C[C@@H]1C#N, C5H6N2

13
C5H6N2
H -2.263 0.502 0.886
C -0.683 1.107 -0.377
N 3.579 -0.878 -0.336
H -2.697 1.652 -0.499
C 2.428 -0.771 -0.360
H -0.368 1.703 -1.224
H 0.677 -1.046 1.775
N 0.387 0.470 0.286
C 0.987 -0.672 -0.398
C -1.953 1.073 0.023
H 0.533 -0.993 -1.326
C 0.173 -0.847 0.842
H -0.801 -1.299 0.708

Harmonic vibrations (cm^-1): 106, 131, 209, 295, 324, 469, 530, 601, 714, 791, 829, 890, 929, 986, 1009, 1043, 1113, 1140, 1154, 1179, 1281, 1332, 1419, 1448, 1505, 1682, 2300, 3129, 3165, 3165, 3189, 3235, 3264
Zero-point energy: 266.5 kJ/mol
Entropy at 298.15 K (vibrations below 60 cm^-1 counted as 60): 339.4 J/(mol K)
Rotational constants (GHz): 10.190, 1.456, 1.348

CC(C)(C)N(C(N)=O)C(=O)O, C6H12N2O3

23
C6H12N2O3
H -2.256 0.411 -2.183
H 1.005 -2.191 0.559
H 2.602 0.941 0.188
H 1.257 2.083 0.117
H 0.018 1.110 2.081
H 1.470 -1.503 -1.004
H 1.619 1.048 -1.272
O -2.403 -1.207 -1.162
H -1.834 -2.730 0.330
H 2.468 -1.227 0.421
C 1.443 -1.329 0.072
H -0.077 -0.650 2.301
O -0.929 2.265 -0.063
C -1.465 -1.081 -0.400
C 1.590 1.097 -0.182
C 0.514 0.163 1.883
C 0.708 -0.021 0.384
N -0.619 -0.001 -0.335
C -1.155 1.275 -0.721
N -1.861 1.286 -1.877
H -2.391 2.127 -2.022
O -1.193 -2.033 0.511
H 1.488 0.168 2.375

Harmonic vibrations (cm^-1): 45, 72, 98, 148, 170, 244, 260, 282, 290, 319, 352, 416, 416, 441, 458, 504, 553, 572, 576, 609, 651, 720, 771, 803, 842, 946, 949, 974, 1030, 1066, 1084, 1095, 1172, 1222, 1245, 1275, 1289, 1363, 1403, 1405, 1432, 1444, 1482, 1499, 1504, 1511, 1520, 1539, 1628, 1763, 1792, 3045, 3046, 3053, 3115, 3122, 3127, 3145, 3183, 3185, 3547, 3692, 3790
Zero-point energy: 504.2 kJ/mol
Entropy at 298.15 K (vibrations below 60 cm^-1 counted as 60): 441.2 J/(mol K)
Rotational constants (GHz): 1.334, 1.183, 0.775

Cc1c(/C=N\OCO)csc1C(N)=O, C8H10N2O3S

24
C8H10N2O3S
H 2.066 -0.794 -4.301
C -0.396 0.365 1.207
C -1.152 1.609 1.561
C 0.815 -1.080 -0.177
H -1.969 1.773 0.858
N 0.474 1.142 -2.354
S 0.721 -1.950 1.277
H -0.428 2.073 -0.878
C 0.183 0.141 -0.090
O 0.309 -0.033 -4.889
H -0.792 -2.900 3.260
H -0.206 0.767 -4.751
C 1.437 0.065 -4.089
H -1.550 1.543 2.567
O -0.886 0.103 4.171
H 1.340 -1.484 -1.022
O 1.132 -0.034 -2.707
H -1.105 -2.255 4.824
H -0.495 2.479 1.515
H 1.970 1.002 -4.253
C -0.184 -0.699 2.048
N -0.719 -2.134 3.905
C 0.072 1.149 -1.135
C -0.637 -0.848 3.454

Harmonic vibrations (cm^-1): 24, 48, 60, 87, 113, 136, 153, 178, 212, 240, 254, 304, 335, 346, 398, 421, 450, 484, 522, 534, 568, 578, 610, 669, 684, 761, 796, 804, 860, 898, 918, 945, 1037, 1047, 1062, 1068, 1092, 1109, 1123, 1153, 1210, 1305, 1346, 1370, 1404, 1408, 1423, 1445, 1483, 1492, 1507, 1516, 1594, 1628, 1668, 1748, 3040, 3058, 3099, 3160, 3177, 3191, 3294, 3592, 3725, 3826
Zero-point energy: 477.3 kJ/mol
Entropy at 298.15 K (vibrations below 60 cm^-1 counted as 60): 504.3 J/(mol K)
Rotational constants (GHz): 1.577, 0.278, 0.244

CC(=O)O[C@@H](CN)Cc1ccncc1, C10H14N2O2

28
C10H14N2O2
H -3.194 -2.510 1.858
H -4.509 -1.389 1.435
H 1.552 0.900 1.091
H 1.195 -0.538 2.052
C 0.767 0.387 1.647
C -0.326 0.017 0.671
C 1.010 -0.109 -1.441
O -2.866 -0.171 -0.101
H 0.809 2.250 -3.859
H -0.791 0.919 0.276
C 0.162 -0.874 -0.466
C -2.565 -0.703 0.936
H 2.897 -0.978 -0.871
C -3.501 -1.466 1.825
H -0.639 0.980 -2.300
H -0.713 -1.269 -0.982
N 0.244 1.293 2.660
C 1.243 1.528 -3.180
C 2.390 -0.269 -1.512
H 0.720 -1.714 -0.049
N 2.569 1.379 -3.253
H -3.454 -1.075 2.838
O -1.317 -0.695 1.445
H 4.190 0.371 -2.495
C 0.431 0.819 -2.305
H -0.410 0.800 3.253
H 0.989 1.628 3.254
C 3.116 0.488 -2.425

Harmonic vibrations (cm^-1): 26, 40, 42, 67, 84, 92, 140, 192, 201, 243, 274, 311, 355, 385, 419, 453, 476, 555, 598, 613, 663, 678, 756, 813, 837, 852, 867, 890, 896, 954, 982, 1006, 1008, 1012, 1062, 1067, 1073, 1092, 1093, 1112, 1140, 1198, 1219, 1238, 1248, 1271, 1282, 1328, 1334, 1359, 1375, 1399, 1417, 1446, 1451, 1480, 1488, 1493, 1506, 1532, 1611, 1649, 1657, 1796, 2982, 3052, 3066, 3088, 3100, 3112, 3141, 3168, 3171, 3182, 3186, 3189, 3516, 3602
Zero-point energy: 614.6 kJ/mol
Entropy at 298.15 K (vibrations below 60 cm^-1 counted as 60): 501.6 J/(mol K)
Rotational constants (GHz): 1.287, 0.365, 0.319